## Electron affinities of radicals, calculated (isolated molecules, 298.15 K, machine-learned potential, ±2 kJ/mol)

radical                              anion                                 electron affinity (kJ/mol)
C[C](CCC(C)C)C(=O)O                  C[C-](CCC(C)C)C(=O)O                  155
N#C[CH]CC(=O)SCC1CCC1                N#C[CH-]CC(=O)SCC1CCC1                183
CC(=O)Oc1cocc1[O]                    CC(=O)Oc1cocc1[O-]                    217
C=C(C)[CH]C(=O)C(C)=O                C=C(C)[CH-]C(=O)C(C)=O                218
O=S(=O)([CH]Cl)NCO                   O=S(=O)([CH-]Cl)NCO                   231
[CH2]C(=O)C(=O)CC(=C)C               C=C(C)CC(=O)C([CH2-])=O               233
CSc1ccc2cc([O])oc2c1                 CSc1ccc2cc([O-])oc2c1                 234
[CH2]C(=O)NCNS(=O)(=O)c1cccc(C#N)c1  [CH2-]C(=O)NCNS(=O)(=O)c1cccc(C#N)c1  239
FC1=C(Cl)C=C[N]1                     Fc1[n-]ccc1Cl                         247
N#CC[CH]C(=O)SCC1CCC1                N#CC[CH-]C(=O)SCC1CCC1                254
[CH2]C(=O)Oc1cocc1O                  [CH2-]C(=O)Oc1cocc1O                  257
[O]CNS(=O)(=O)CCl                    O=S(=O)(CCl)NC[O-]                    308
[C]#CCC(Br)CC                        [C-]#CCC(Br)CC                        315
CC(C)CCC(C)C([O])=O                  CC(C)CCC(C)C(=O)[O-]                  334
O=S(=O)(CCl)[N]CO                    O=S(=O)(CCl)[N-]CO                    356
CC(=O)[N]CNS(=O)(=O)c1cccc(C#N)c1    CC(=O)[N-]CNS(=O)(=O)c1cccc(C#N)c1    363
CC(=O)NC[N]S(=O)(=O)c1cccc(C#N)c1    CC(=O)NC[N-]S(=O)(=O)c1cccc(C#N)c1    383